Bond lengths and angles (computed, isolated molecules, atoms numbered as in the SMILES, hydrogens last):

O=CC(=O)C(=O)C(=O)O:

| bond | length (Å) |
| --- | --- |
| O1=C2 | 1.205 |
| C2-C3 | 1.516 |
| C3=O4 | 1.203 |
| C3-C5 | 1.532 |
| C5=O6 | 1.204 |
| C5-C7 | 1.525 |
| C7=O8 | 1.199 |
| C7-O9 | 1.326 |

| angle | value (degrees) |
| --- | --- |
| O1-C2-C3 | 119.6 |
| C2-C3-O4 | 123.0 |
| C2-C3-C5 | 115.1 |
| O4-C3-C5 | 121.9 |
| C3-C5-O6 | 123.3 |
| C3-C5-C7 | 115.0 |
| O6-C5-C7 | 121.7 |
| C5-C7-O8 | 120.6 |
| C5-C7-O9 | 114.3 |
| O8-C7-O9 | 125.2 |

O=CC(=O)C(=O)CCO:

| bond | length (Å) |
| --- | --- |
| O1=C2 | 1.203 |
| C2-C3 | 1.523 |
| C3=O4 | 1.208 |
| C3-C5 | 1.528 |
| C5=O6 | 1.211 |
| C5-C7 | 1.499 |
| C7-C8 | 1.518 |
| C8-O9 | 1.413 |

| angle | value (degrees) |
| --- | --- |
| O1-C2-C3 | 121.2 |
| C2-C3-O4 | 120.2 |
| C2-C3-C5 | 117.9 |
| O4-C3-C5 | 122.0 |
| C3-C5-O6 | 117.2 |
| C3-C5-C7 | 117.9 |
| O6-C5-C7 | 124.8 |
| C5-C7-C8 | 112.0 |
| C7-C8-O9 | 111.9 |

O=CC(=O)C(=O)CCl:

| bond | length (Å) |
| --- | --- |
| O1=C2 | 1.202 |
| C2-C3 | 1.521 |
| C3=O4 | 1.207 |
| C3-C5 | 1.528 |
| C5=O6 | 1.204 |
| C5-C7 | 1.506 |
| C7-Cl8 | 1.779 |

| angle | value (degrees) |
| --- | --- |
| O1-C2-C3 | 121.8 |
| C2-C3-O4 | 120.8 |
| C2-C3-C5 | 118.4 |
| O4-C3-C5 | 120.7 |
| C3-C5-O6 | 119.0 |
| C3-C5-C7 | 116.9 |
| O6-C5-C7 | 124.0 |
| C5-C7-Cl8 | 108.3 |

O=CC(=O)C(=O)CF:

| bond | length (Å) |
| --- | --- |
| O1=C2 | 1.205 |
| C2-C3 | 1.519 |
| C3=O4 | 1.204 |
| C3-C5 | 1.538 |
| C5=O6 | 1.203 |
| C5-C7 | 1.509 |
| C7-F8 | 1.382 |

| angle | value (degrees) |
| --- | --- |
| O1-C2-C3 | 120.6 |
| C2-C3-O4 | 121.6 |
| C2-C3-C5 | 116.0 |
| O4-C3-C5 | 122.4 |
| C3-C5-O6 | 120.5 |
| C3-C5-C7 | 116.6 |
| O6-C5-C7 | 122.9 |
| C5-C7-F8 | 109.0 |

O=CC(=O)C(=O)Cl:

| bond | length (Å) |
| --- | --- |
| O1=C2 | 1.202 |
| C2-C3 | 1.521 |
| C3=O4 | 1.201 |
| C3-C5 | 1.527 |
| C5=O6 | 1.183 |
| C5-Cl7 | 1.758 |

| angle | value (degrees) |
| --- | --- |
| O1-C2-C3 | 120.9 |
| C2-C3-O4 | 122.3 |
| C2-C3-C5 | 115.6 |
| O4-C3-C5 | 122.1 |
| C3-C5-O6 | 124.3 |
| C3-C5-Cl7 | 111.5 |
| O6-C5-Cl7 | 124.2 |

O=CC(=O)C(=O)Oc1ccccc1:

| bond | length (Å) |
| --- | --- |
| O1=C2 | 1.203 |
| C2-C3 | 1.521 |
| C3=O4 | 1.204 |
| C3-C5 | 1.523 |
| C5=O6 | 1.195 |
| C5-O7 | 1.341 |
| O7-C8 | 1.405 |
| C8:C9 | 1.384 |
| C9:C10 | 1.390 |
| C10:C11 | 1.392 |
| C11:C12 | 1.390 |
| C12:C13 | 1.391 |
| C13:C8 | 1.382 |

| angle | value (degrees) |
| --- | --- |
| O1-C2-C3 | 121.2 |
| C2-C3-O4 | 121.3 |
| C2-C3-C5 | 115.6 |
| O4-C3-C5 | 123.0 |
| C3-C5-O6 | 122.3 |
| C3-C5-O7 | 110.3 |
| O6-C5-O7 | 127.4 |
| C5-O7-C8 | 116.7 |
| O7-C8-C9 | 119.5 |
| O7-C8-C13 | 117.9 |
| C9-C8-C13 | 122.5 |
| C8-C9-C10 | 118.4 |
| C9-C10-C11 | 120.3 |
| C10-C11-C12 | 120.1 |